## Enthalpies of homolysis, calculated (isolated molecules, 298.15 K, ±0.5 kcal/mol)

### NC(=O)CCC(=O)C(N)=O

bond: radicals formed | enthalpy of homolysis (kcal/mol)
- C-N: [NH2] (amino radical) + NC(=O)C(=O)CC[C]=O | 99.6
- C-C: N[C]=O + [CH2]CC(=O)C(N)=O | 88.2
- C-C: [CH2]C(N)=O + [CH2]C(=O)C(N)=O | 80.5
- C-C: [CH2]CC(N)=O + NC(=O)[C]=O | 90.5
- C-C: NC(=O)CC[C]=O + N[C]=O | 80.6
- C-N: NC(=O)CCC(=O)[C]=O + [NH2] (amino radical) | 101.5
- N-H: [NH]C(=O)CCC(=O)C(N)=O + [H] (hydrogen atom) | 112.1
- C-H: NC(=O)[CH]CC(=O)C(N)=O + [H] (hydrogen atom) | 94.8
- C-H: NC(=O)C[CH]C(=O)C(N)=O + [H] (hydrogen atom) | 90.0
- N-H: [NH]C(=O)C(=O)CCC(N)=O + [H] (hydrogen atom) | 116.4

### NC(=O)CCC(=O)C1CC1

- C-N: [NH2] (amino radical) + O=[C]CCC(=O)C1CC1 | 100.1
- C-C: N[C]=O + [CH2]CC(=O)C1CC1 | 89.2
- C-C: [CH2]C(N)=O + [CH2]C(=O)C1CC1 | 83.1
- C-C: [CH2]CC(N)=O + O=[C]C1CC1 | 87.0
- C-C: NC(=O)CC[C]=O + [CH]1CC1 | 97.5
- N-H: [NH]C(=O)CCC(=O)C1CC1 + [H] (hydrogen atom) | 112.5
- C-H: NC(=O)[CH]CC(=O)C1CC1 + [H] (hydrogen atom) | 95.8
- C-H: NC(=O)C[CH]C(=O)C1CC1 + [H] (hydrogen atom) | 91.3
- C-H: NC(=O)CCC(=O)[C]1CC1 + [H] (hydrogen atom) | 105.9
- C-H: NC(=O)CCC(=O)C1[CH]C1 + [H] (hydrogen atom) | 109.6

### NC(=O)CCC(=O)S

- C-N: [NH2] (amino radical) + O=[C]CCC(=O)S | 99.8
- C-C: N[C]=O + [CH2]CC(=O)S | 88.5
- C-C: [CH2]C(N)=O + [CH2]C(=O)S | 82.9
- C-C: [CH2]CC(N)=O + O=[C]S | 82.6
- C-S: NC(=O)CC[C]=O + [SH] (sulfanyl radical) | 75.0
- N-H: [NH]C(=O)CCC(=O)S + [H] (hydrogen atom) | 112.1
- C-H: NC(=O)[CH]CC(=O)S + [H] (hydrogen atom) | 95.6
- C-H: NC(=O)C[CH]C(=O)S + [H] (hydrogen atom) | 91.8
- S-H: NC(=O)CCC(=O)[S] + [H] (hydrogen atom) | 88.7

### NC(=O)CCC(=O)c1ccc(C(F)(F)F)cc1

- C-N: [NH2] (amino radical) + O=[C]CCC(=O)c1ccc(C(F)(F)F)cc1 | 100.1
- C-C: N[C]=O + [CH2]CC(=O)c1ccc(C(F)(F)F)cc1 | 89.1
- C-C: [CH2]C(N)=O + [CH2]C(=O)c1ccc(C(F)(F)F)cc1 | 82.9
- C-C: [CH2]CC(N)=O + O=[C]c1ccc(C(F)(F)F)cc1 | 86.9
- C-C: NC(=O)CC[C]=O + FC(F)(F)c1cc[c]cc1 | 98.9
- C-C: NC(=O)CCC(=O)c1cc[c]cc1 + F[C](F)F | 109.8
- C-F: NC(=O)CCC(=O)c1ccc([C](F)F)cc1 + [F] (fluorine atom) | 117.0
- N-H: [NH]C(=O)CCC(=O)c1ccc(C(F)(F)F)cc1 + [H] (hydrogen atom) | 112.2
- C-H: NC(=O)[CH]CC(=O)c1ccc(C(F)(F)F)cc1 + [H] (hydrogen atom) | 94.9
- C-H: NC(=O)C[CH]C(=O)c1ccc(C(F)(F)F)cc1 + [H] (hydrogen atom) | 91.4
- C-H: NC(=O)CCC(=O)c1[c]cc(C(F)(F)F)cc1 + [H] (hydrogen atom) | 112.8
- C-H: NC(=O)CCC(=O)c1c[c]c(C(F)(F)F)cc1 + [H] (hydrogen atom) | 114.1